**Geometry (calculated, isolated molecules, Å, at the energy minimum)**

45
C15H22N6OS
C -2.5565 -0.5721 -0.0355
C 2.0715 0.4364 -1.0521
C -1.9895 0.8122 2.1423
H -0.2987 -2.3040 -1.8181
H -2.5067 -1.5448 -1.7995
O -4.5505 -2.2707 -0.8835
C -0.6439 1.0763 2.8712
H -0.9882 -2.7701 -0.2572
C 3.5396 1.8419 -1.9862
H 1.2025 -1.7241 0.1028
C 0.3490 -1.0968 -0.1507
H -1.2668 1.0677 0.1463
H 1.2574 -0.0172 2.5683
C -0.7087 -1.9156 -0.8870
C 4.4764 1.3958 -1.0265
S 6.0451 2.1686 -1.1852
N 2.3241 1.3718 -2.0148
H -0.6535 0.6234 3.8615
N 2.9388 -0.0269 -0.1483
H 3.3641 3.5738 -3.2512
H 4.9934 4.2913 -1.6033
C -4.1451 -2.4119 0.2606
H -2.5964 1.7105 2.0411
C 5.3067 3.4663 -2.2405
H -2.8398 -1.7984 1.7059
N -1.8445 -1.0565 -1.2101
H -4.1839 -3.5285 2.1314
H 6.0659 3.8190 -2.9321
N 0.8125 -0.0491 -1.0351
N -3.1510 -1.6396 0.7654
C 4.1055 2.8371 -2.9499
H 0.9136 1.1986 1.3509
C -4.7272 -3.4450 1.1925
N 4.1870 0.4747 -0.1403
H -2.5862 0.0910 2.7042
C -1.5717 0.2379 0.7904
C 0.4578 0.4421 1.9913
H -3.3740 0.0499 -0.3996
H 0.1755 0.2943 -1.7346
H -0.4710 2.1414 3.0126
H -0.5722 -1.4175 1.7350
H -5.7599 -3.1738 1.4018
H -4.7317 -4.4074 0.6875
C -0.3027 -0.5483 1.1192
H 4.4338 2.2967 -3.8408
SMILES: CC(=O)N[C@@H]1NC[C@@H](Nc2nnc3c(n2)CCS3)[C@H]2CCC[C@H]12

45
C15H22N6OS
H -2.1114 0.3531 -0.1678
C -0.8844 -1.4633 1.6043
C 0.1391 0.7861 1.4641
H -0.3452 0.9378 2.4277
H -0.4173 2.7020 0.7445
C -1.6751 -3.5537 1.6966
O 4.2799 2.6714 -1.2411
N 2.3909 1.7213 -2.0233
H 1.8012 2.9388 -0.4758
H 3.2304 1.1945 0.3131
N 2.2405 0.9892 0.2402
C -2.7509 -3.0422 2.4565
H 3.7258 1.2144 -4.1330
S -3.9003 -4.2773 2.9421
N -1.8751 -0.9501 2.3383
C -0.5125 1.6639 0.3993
H -0.3532 3.4740 -1.7242
C 1.6081 1.1932 1.5437
C 0.2186 1.5569 -0.9363
C -0.6367 2.4273 -1.8518
H -2.6684 1.6215 -2.0724
H -2.5992 3.1386 -1.2044
N 0.0687 -0.6243 1.1459
H -0.5180 2.1874 -2.9076
C -1.7302 -5.0375 1.5110
N -0.7266 -2.7746 1.2568
H 0.8256 -1.0289 0.6205
C -2.0863 2.1891 -1.3487
H -1.1059 -5.4980 2.2802
H 2.1288 0.5797 2.2776
H 1.6585 2.2396 1.8745
N -2.8412 -1.7751 2.7791
H -3.3108 -6.4436 2.0858
C -1.9586 1.4222 -0.0109
H 1.9952 1.1140 -2.7182
H -3.7556 -5.3290 0.7830
H 4.5152 2.7923 -3.9750
C 1.6845 1.8882 -0.7762
H 5.2963 1.3630 -3.3127
H -2.6765 1.7450 0.7397
H 0.1533 0.5110 -1.2622
C 3.6871 2.1104 -2.1489
H -1.3469 -5.3361 0.5377
C -3.1959 -5.4310 1.7110
C 4.3344 1.8388 -3.4828
SMILES: CC(=O)N[C@@H]1NC[C@H](Nc2nnc3c(n2)CCS3)[C@@H]2CCC[C@@H]12

26
C11H10BrF3O
C 0.0010 -0.2270 2.6001
H 2.6560 -0.2756 0.3493
C 3.0726 -0.7828 2.3459
H -1.0988 -2.0864 0.0556
C -0.5820 1.3186 -1.6787
C -1.5126 0.4171 -2.1768
Br -0.1002 1.7016 2.8738
H 4.1095 -0.4069 2.3904
C 0.7561 -0.6156 1.3307
C 0.1641 0.9899 -0.5524
C -0.9569 -1.1271 -0.4257
H -0.4356 2.2697 -2.1684
H 0.8824 1.7019 -0.1731
C -2.3445 0.7657 -3.3743
C -1.7049 -0.8096 -1.5495
O 2.7168 -1.6782 3.0737
F -1.7957 1.7423 -4.1028
H 0.4887 -0.6242 3.4829
C 2.1929 -0.1123 1.3273
F -3.5701 1.1819 -3.0223
C -0.0129 -0.2355 0.0877
H 0.7967 -1.7087 1.3724
H -2.4222 -1.5137 -1.9459
H 2.2449 0.9650 1.5063
H -1.0302 -0.5622 2.5565
F -2.5150 -0.2881 -4.1824
SMILES: O=CC[C@@H](CBr)c1ccc(C(F)(F)F)cc1